**Geometry (computed, isolated molecules, Å, at the energy minimum)**

29
C10H13N5O
H -1.5746 -2.6640 -1.7490
H 2.8252 -1.0584 1.8349
H 2.0456 1.8207 1.9464
C -0.2467 1.5261 -0.0349
C 2.3042 -0.6400 0.9745
N -1.3598 2.9505 -1.3056
N 1.0731 -0.0010 1.4262
N -2.1676 -1.8563 -1.6279
H -2.7293 -1.6775 -2.4436
H 1.8210 0.6450 3.2437
N -0.5431 3.7223 -0.5456
N 0.0614 -3.3004 0.0581
H -2.5832 0.6370 -2.4153
C -1.2249 1.6255 -1.0441
H -1.9682 3.3916 -1.9673
H 2.0869 -1.4425 0.2772
O 0.2677 -3.2472 -1.3417
C -0.5200 -0.8726 -0.1362
H 0.8483 3.2811 0.9071
C -1.8451 0.5250 -1.6331
C -1.4915 -0.7319 -1.1708
H -0.3672 -2.1747 1.6132
C 1.3556 1.0733 2.3567
H 0.4321 1.5638 2.6532
C 0.1154 0.2397 0.4235
H 0.5691 -4.1394 -1.5283
C 0.1303 2.8847 0.2132
C -0.2825 -2.1633 0.5326
H 2.9680 0.0830 0.4827

Structure: CN(C)c1c(/C=N\O)c(N)cc2[nH]ncc12

51
C19H28N2O2
C -0.3993 -0.1333 -2.8354
H 0.1564 3.3440 0.2524
H 0.4687 -2.5804 0.8695
H -2.0163 -2.6238 2.4647
C 0.7960 1.8108 -1.8766
C -0.7394 0.4208 -0.3853
H -0.7436 -1.1535 -2.7084
C 1.4834 -0.4960 -1.2417
H 1.5941 2.0645 -1.1801
C 4.4680 0.4404 2.0181
O 2.6576 0.8730 0.3729
C -0.3000 -3.0388 0.2513
H -0.9521 -3.6410 0.8953
H 0.3293 -0.1168 -3.6485
C 2.0698 -0.4012 0.1525
O -4.7053 -1.4640 1.1892
C 4.2560 1.9333 1.8829
H -2.6515 -1.7969 -1.7780
H 2.2669 -0.2527 -1.9657
H 1.2951 -0.5668 0.9090
C 0.2613 0.3992 -1.5548
C -0.2669 2.8869 -1.7904
C -1.2786 -0.7768 0.1525
H -2.2620 2.6042 1.7345
H 0.1886 -3.7237 -0.4453
C -2.6654 -1.9630 1.9049
H 4.6481 2.4016 0.9933
H -1.1282 2.6445 -2.4178
H 1.2411 1.7697 -2.8732
N -3.8897 -2.3284 1.9307
H -1.2451 0.4892 -3.1294
C -1.1289 1.6391 0.1985
H 4.2686 2.5390 2.7755
C -2.1640 -2.5761 -1.1965
H -3.1159 0.4997 2.7122
N -1.0051 -2.0220 -0.5099
H 4.9994 -0.0469 1.2147
H -1.8269 -3.3590 -1.8786
H 0.1269 3.8436 -2.1351
C 3.1181 1.0004 1.6791
H 4.6271 0.0289 3.0029
H -5.5700 -1.8672 1.2953
H 1.2088 -1.5378 -1.4014
C -2.4574 0.4818 1.8549
C -2.1180 -0.7383 1.2743
C -1.9761 1.6514 1.3072
H 2.3397 0.9534 2.4341
H -1.5037 3.6919 -0.1997
C -0.6894 2.9793 -0.3388
H 2.8339 -1.1767 0.2819
H -2.9042 -3.0092 -0.5137

Structure: CN(C)c1c(/C=N\O)ccc2c1[C@](C)(CCOC1CC1)CCC2

34
C11H10BrClF3N3O5
H -1.2361 -0.2523 3.7823
O 1.2296 -1.6840 1.6333
N 0.9375 1.2123 0.4891
C 0.4200 0.3857 -0.5338
C -0.9983 -1.1883 2.1424
H -1.1611 0.8133 1.4708
O -1.6624 -0.9921 3.3316
H 2.9590 1.8367 0.1473
C -1.4077 -0.1680 1.0762
H 2.5124 1.4420 1.8128
C 2.3676 1.1589 0.7709
F -1.1990 -1.9486 -3.5114
C 0.4116 2.5733 0.5022
C -0.6656 -1.2471 -2.5201
C 1.0235 0.2455 -1.7805
H 0.8838 3.2040 -0.2569
H 2.7272 0.1410 0.6468
C -1.2948 -1.1725 -1.2769
O 0.8529 -0.3172 3.2798
F -2.6087 -3.0631 -1.8178
F -2.7560 -2.3369 0.1831
Br -4.1069 -0.8511 -1.5897
H -0.6614 2.5619 0.3166
H -2.4900 -0.2350 1.0083
C 0.5115 -0.5657 -2.7815
H -1.1407 -2.2115 1.8155
N 0.4969 -1.0601 2.3794
N 2.2233 1.0268 -2.0931
H 0.5911 3.0072 1.4856
C -2.5784 -1.9481 -1.0903
O 3.2762 0.4223 -2.1814
O 2.0670 2.2297 -2.2397
C -0.7605 -0.3430 -0.2770
Cl 1.2366 -0.6761 -4.3241

Structure: CN(C)c1c(C[C@H](O)[N+](=O)[O-])c(C(F)(F)Br)c(F)c(Cl)c1[N+](=O)[O-]

46
C15H22ClN6OP
H -1.6164 -1.4023 1.6838
H -4.0777 -2.1960 -0.2884
H 1.4075 0.8229 -1.3597
P -0.0683 0.2484 3.6630
N -0.6253 -1.5714 -4.0983
H -0.5106 1.0701 -3.8269
C 1.8599 1.1576 1.6353
H 2.4441 -1.5922 3.2493
Cl 1.1406 2.5938 1.0894
C -1.4703 -1.7268 -3.0135
C -2.4735 -0.0450 0.2393
H 5.1310 -0.3688 0.5033
H -2.3357 0.5942 2.9843
H -0.1455 2.1994 -2.5073
C 0.0417 1.8788 4.5043
H 0.1652 2.7037 3.8044
H 1.3635 -0.4344 -2.5861
N 3.3800 -0.4955 1.7548
H -1.8041 1.6411 -2.7638
C 0.8645 -0.0690 -1.6744
H -0.4500 -0.4279 0.8075
N 4.9874 0.4506 -0.0589
C -1.4552 -0.8175 -1.9313
H -0.8735 2.0307 5.0766
C -3.2257 -2.8888 -2.1294
H -2.2913 0.9757 -0.0980
C -2.4177 -0.9785 -0.9355
H 0.2689 -1.1535 -3.9187
H 5.6224 0.7234 -0.7831
C 2.4143 -0.7146 2.6245
N 3.0358 0.6676 1.1361
N -0.5356 0.2728 -1.8345
N -2.3244 -2.7463 -3.1034
H -1.2715 1.6212 2.0290
H -3.4708 -0.0832 0.6820
C -0.7571 1.3438 -2.7937
C 1.4142 0.2903 2.6122
C 3.8717 1.1838 0.0953
H -3.9049 -3.7248 -2.2364
H 0.9721 -0.8370 -0.9091
O 3.5626 2.1614 -0.5389
C -1.3924 0.6139 2.4310
H -0.5838 -2.3994 -4.6695
C -3.3180 -2.0412 -1.0420
C -1.4257 -0.3991 1.2941
H 0.8779 1.8684 5.2013

Structure: CN(C)c1c(CCC[P@](C)c2cnn(C(N)=O)c2Cl)ccnc1N

31
C11H12ClN5O2
O 4.2010 -0.5656 -0.3308
H -0.6945 -1.5043 -2.1893
C -0.3356 2.6937 0.6408
N -2.6328 -1.6216 -0.2600
C -0.3504 0.3352 0.0885
C -1.5484 0.2063 0.8074
N 0.3402 -0.7389 -0.5102
H 1.0779 -1.3918 -2.3473
N 2.8461 0.4329 0.9952
H 0.5245 -1.7868 1.2811
O -3.3159 -2.8163 -0.0806
H 1.4003 -2.4678 -0.0917
Cl -2.7055 -1.7168 2.3827
H -1.9381 3.3986 1.8875
C -2.2961 -1.0651 0.8343
C 0.2518 1.6053 0.0095
C 2.6027 0.8023 -0.3173
H 0.1491 3.6598 0.5854
H -3.0079 1.1697 2.0430
C -1.5036 2.5487 1.3822
H 1.4425 1.7095 -1.7985
N 3.7944 -0.3862 0.9857
C -2.0991 1.3038 1.4728
H -3.5097 -3.0776 -0.9845
H -0.3503 -2.6915 0.0266
C 1.5614 1.7876 -0.7178
N 3.4226 0.2145 -1.1321
C 0.1889 -0.9050 -1.9426
H 1.9367 2.7904 -0.5111
C 0.4678 -1.9885 0.2131
H 0.0799 0.0656 -2.4220

Structure: CN(C)c1c(Cc2nnon2)cccc1/C(Cl)=N/O

25
C11H11ClN2
H 0.7617 3.2747 -1.8210
H -2.2233 0.5123 1.6672
C 0.5693 0.3585 -0.0921
H -0.8784 1.5503 -1.1440
H 3.8907 1.1425 0.1870
C 1.0786 2.4253 -1.2322
C 1.9282 0.2488 0.2830
C 0.1609 1.4753 -0.8626
C -2.1854 -1.5083 -1.0206
H -3.5659 0.1002 0.5968
H 3.3441 -0.9886 1.3558
C -0.3410 -0.6596 0.3182
H -1.4538 -1.6266 -1.8177
H -3.1110 -1.1347 -1.4590
H 3.1407 3.0752 -1.1585
H -2.3832 -2.4891 -0.5765
N -1.7009 -0.5242 -0.0652
C 2.8554 1.2432 -0.1100
C 2.4370 2.3134 -0.8554
Cl -0.8240 -2.9910 1.6111
N 1.4789 -1.8160 1.4287
H -2.8488 -1.1479 1.6316
C 0.1909 -1.6952 1.0629
C -2.6309 -0.2644 1.0227
C 2.3101 -0.8743 1.0500

Structure: CN(C)c1c(Cl)ncc2ccccc12